Proton affinities (computed, gas phase, 298.15 K, from a machine-learned potential, ±0.5 kcal/mol)

**C#Cc1cccc(C(=O)O)c1**

| ion formed | atom | proton affinity (kcal/mol) |
| --- | --- | --- |
| C#Cc1cccc(C(O)=[OH+])c1 | O | 195.6 |

**C#Cc1cccc(C(N)=O)c1**

| ion formed | atom | proton affinity (kcal/mol) |
| --- | --- | --- |
| C#Cc1cccc(C(N)=[OH+])c1 | O | 211.4 |

**C#Cc1cccc(C=O)c1**

| ion formed | atom | proton affinity (kcal/mol) |
| --- | --- | --- |
| C#Cc1cccc(C=[OH+])c1 | O | 198.0 |

**C#Cc1cccc(CO)c1**

| ion formed | atom | proton affinity (kcal/mol) |
| --- | --- | --- |
| C#Cc1cccc(C[OH2+])c1 | O | 189.6 |